## Computed conformers (gas phase, atoms numbered as in the SMILES, hydrogens last, ±0.1 kcal/mol)

### O=C(OCS)c1cccc(-c2ccccc2)c1

conformer	shape	relative energy (kcal/mol)
1	O1-C2-O3-C4 1°; C2-O3-C4-S5 79°; O3-C4-S5-H20 -79°; O1-C2-C6-C7 5°; C9-C10-C11-C12 -141°	0.00
2	O1-C2-O3-C4 -1°; C2-O3-C4-S5 -78°; O3-C4-S5-H20 78°; O1-C2-C6-C7 175°; C9-C10-C11-C12 38°	0.00
3	O1-C2-O3-C4 0°; C2-O3-C4-S5 173°; O3-C4-S5-H20 74°; O1-C2-C6-C7 -179°; C9-C10-C11-C12 143°	2.14
4	O1-C2-O3-C4 -1°; C2-O3-C4-S5 174°; O3-C4-S5-H20 74°; O1-C2-C6-C7 179°; C9-C10-C11-C12 36°	2.16
5	O1-C2-O3-C4 0°; C2-O3-C4-S5 -175°; O3-C4-S5-H20 -74°; O1-C2-C6-C7 -2°; C9-C10-C11-C12 -141°	2.16

### O=C(CC1CC1)/N=C/c1ccco1

conformer	shape	relative energy (kcal/mol)
1	O1-C2-C3-C4 124°; C2-C3-C4-C5 -147°; O1-C2-N7-C8 -40°; N7-C8-C9-C10 -1°	0.00
2	O1-C2-C3-C4 -127°; C2-C3-C4-C5 148°; O1-C2-N7-C8 40°; N7-C8-C9-C10 180°	0.37
3	O1-C2-C3-C4 7°; C2-C3-C4-C5 159°; O1-C2-N7-C8 -5°; N7-C8-C9-C10 2°	0.52
4	O1-C2-C3-C4 -84°; C2-C3-C4-C5 -151°; O1-C2-N7-C8 -40°; N7-C8-C9-C10 -1°	0.54
5	O1-C2-C3-C4 6°; C2-C3-C4-C5 159°; O1-C2-N7-C8 -2°; N7-C8-C9-C10 -179°	0.96

### O=C(CC1CC1)/N=C\c1ccco1

conformer	shape	relative energy (kcal/mol)
1	O1-C2-C3-C4 -19°; C2-C3-C4-C5 -160°; O1-C2-N7-C8 90°; N7-C8-C9-C10 -13°	0.00
2	O1-C2-C3-C4 -134°; C2-C3-C4-C5 150°; O1-C2-N7-C8 78°; N7-C8-C9-C10 -17°	0.43
3	O1-C2-C3-C4 113°; C2-C3-C4-C5 85°; O1-C2-N7-C8 -80°; N7-C8-C9-C10 17°	0.48
4	O1-C2-C3-C4 -111°; C2-C3-C4-C5 -155°; O1-C2-N7-C8 82°; N7-C8-C9-C10 -20°	0.50
5	O1-C2-C3-C4 -19°; C2-C3-C4-C5 -92°; O1-C2-N7-C8 88°; N7-C8-C9-C10 -176°	0.65

### OCn1ncc2c(OCCc3cncnc3)c3cnccc3nc21

conformer	shape	relative energy (kcal/mol)
1	H25-O1-C2-N3 67°; O1-C2-N3-N4 114°; C6-C7-O8-C9 1°; C7-O8-C9-C10 177°; O8-C9-C10-C11 -64°	0.00
2	H25-O1-C2-N3 -68°; O1-C2-N3-N4 -113°; C6-C7-O8-C9 11°; C7-O8-C9-C10 74°; O8-C9-C10-C11 58°	0.67
3	H25-O1-C2-N3 66°; O1-C2-N3-N4 115°; C6-C7-O8-C9 30°; C7-O8-C9-C10 84°; O8-C9-C10-C11 -63°	0.92
4	H25-O1-C2-N3 68°; O1-C2-N3-N4 111°; C6-C7-O8-C9 -5°; C7-O8-C9-C10 -174°; O8-C9-C10-C11 74°	1.50

### CC[C@@H]1CCC[C@@H](CC)N1

conformer	shape	relative energy (kcal/mol)
1	C1-C2-C3-C4 -178°; C6-C7-C8-C9 -173°; C2 on C3 axial; C8 on C7 equatorial	0.00
2	C1-C2-C3-C4 -176°; C6-C7-C8-C9 -63°; C2 on C3 equatorial; C8 on C7 axial	0.09
3	C1-C2-C3-C4 -63°; C6-C7-C8-C9 -63°; C2 on C3 axial; C8 on C7 equatorial	0.34
4	C1-C2-C3-C4 -177°; C6-C7-C8-C9 -62°; C2 on C3 axial; C8 on C7 equatorial	0.42
5	C1-C2-C3-C4 179°; C6-C7-C8-C9 60°; C2 on C3 axial; C8 on C7 equatorial	0.44

### CC[C@@H]1CCC[C@H](CC)N1

conformer	shape	relative energy (kcal/mol)
1	C1-C2-C3-C4 -176°; C6-C7-C8-C9 176°; C2 on C3 equatorial; C8 on C7 equatorial	0.00
2	C1-C2-C3-C4 -63°; C6-C7-C8-C9 176°; C2 on C3 equatorial; C8 on C7 equatorial	0.29
3	C1-C2-C3-C4 -178°; C6-C7-C8-C9 -60°; C2 on C3 equatorial; C8 on C7 equatorial	0.88
4	C1-C2-C3-C4 59°; C6-C7-C8-C9 66°; C2 on C3 equatorial; C8 on C7 equatorial	1.12
5	C1-C2-C3-C4 59°; C6-C7-C8-C9 -59°; C2 on C3 equatorial; C8 on C7 equatorial	1.69